Calculated reaction enthalpies from bond strengths (gas phase, 298.15 K, bond dissociation enthalpies in kJ/mol, ±2 kJ/mol):

O=C(OCBr)C(O)F + O (water) -> O=C(OCO)C(O)F + Br (hydrogen bromide); broken C-Br in O=C(OCBr)C(O)F 283, O-H in O (water) 496; formed C-O in O=C(OCO)C(O)F 422, Br-H in Br (hydrogen bromide) 365; ΔH 779 - 787 = -8 kJ/mol